Calculated geometry (isolated molecules, Å, at the energy minimum)

26
C12H11NO2
C -2.41 -1.25 -0.84
H -2.65 -0.83 1.25
C -1.86 -1.14 0.57
H 0.79 -1.69 0.84
C 0.14 2.10 0.54
O 2.41 2.58 0.68
O -4.80 -0.79 -1.29
H 3.89 1.60 1.76
H -0.03 3.16 0.46
H -2.00 -1.68 -2.91
N -0.31 -3.92 -1.45
C -0.92 1.21 0.52
C 1.45 1.63 0.67
H -1.93 1.58 0.41
C 3.75 2.14 0.82
H 4.36 3.03 0.83
H 2.68 -0.13 0.88
C 1.68 0.26 0.78
H -1.52 -2.13 0.90
C -3.68 -1.01 -1.08
C -1.48 -1.62 -1.96
C -0.83 -2.91 -1.70
C -0.70 -0.17 0.63
H 4.04 1.49 -0.01
C 0.60 -0.62 0.76
H -0.69 -0.87 -2.06

Structure: COc1ccc(CC(=C=O)CC#N)cc1

26
C11H12O3
C 2.00 -3.23 -0.70
C -2.06 1.04 0.34
H 4.20 -0.79 -0.89
H -4.13 3.50 -0.05
H -2.76 3.52 1.09
H -2.46 3.48 -0.67
O 3.48 -0.18 -1.08
H 1.57 -0.24 -1.67
C 1.43 -1.44 0.89
C 0.30 0.81 0.73
O 2.04 -4.37 -0.93
H 1.21 -2.28 1.54
H -0.70 2.70 0.54
H -1.16 -2.22 0.50
H 1.27 1.27 0.87
C -0.81 1.63 0.53
H 2.22 -0.86 1.36
C -1.06 -1.14 0.52
H 2.57 -1.47 -2.44
C 1.93 -1.94 -0.45
C 0.20 -0.57 0.72
C -2.18 -0.35 0.33
C 2.37 -0.96 -1.50
O -3.21 1.73 0.14
C -3.12 3.14 0.13
H -3.15 -0.79 0.17

Structure: COc1ccc(CC(=C=O)CO)cc1